Calculated positions (Å), relaxed molecules. Atoms in the order of the SMILES, hydrogens last

## ClC[C@@H]1C=C[C@H](Oc2ccccc2)C=C1

Bonds of each atom but hydrogen, with their lengths:
Cl1: C2 1.790
C2: Cl1 1.790, C3 1.531, H16 1.087, H17 1.087
C3: C2 1.531, C4 1.498, C15 1.499, H18 1.095
C4: C3 1.498, C5 1.334, H19 1.081
C5: C4 1.334, C6 1.494, H20 1.082
C6: C5 1.494, O7 1.459, C14 1.495, H21 1.090
O7: C6 1.459, C8 1.376
C8: O7 1.376, C9 1.392, C13 1.391
C9: C8 1.392, C10 1.392, H22 1.081
C10: C9 1.392, C11 1.392, H23 1.081
C11: C10 1.392, C12 1.391, H24 1.079
C12: C11 1.391, C13 1.390, H25 1.081
C13: C8 1.391, C12 1.390, H26 1.081
C14: C6 1.495, C15 1.332, H27 1.083
C15: C3 1.499, C14 1.332, H28 1.084

Angles: Cl1–C2–C3 112°, C2–C3–C4 111°, C2–C3–C15 108°, C4–C3–C15 112°, C3–C4–C5 123°, C4–C5–C6 123°, C5–C6–O7 111°, C5–C6–C14 113°, O7–C6–C14 111°, C6–O7–C8 115°, O7–C8–C9 120°, O7–C8–C13 120°, C9–C8–C13 120°, C8–C9–C10 120°, C9–C10–C11 120°, C10–C11–C12 120°, C11–C12–C13 120°, C8–C13–C12 120°, C6–C14–C15 123°, C3–C15–C14 123°

C6 [C@H]: H21, O7, C14 anticlockwise seen from C5

{"atoms": ["Cl", "C", "C", "C", "C", "C", "O", "C", "C", "C", "C", "C", "C", "C", "C", "H", "H", "H", "H", "H", "H", "H", "H", "H", "H", "H", "H", "H"],
 "positions": [[-1.164, -2.48, 2.262], [-0.172, -1.979, 0.859], [1.143, -1.331, 1.3], [0.9, -0.07, 2.071], [1.196, 1.141, 1.597], [1.772, 1.369, 0.237], [0.815, 2.051, -0.627], [-0.341, 1.354, -0.895], [-0.42, 0.561, -2.036], [-1.601, -0.115, -2.328], [-2.701, -0.002, -1.483], [-2.621, 0.804, -0.352], [-1.444, 1.483, -0.057], [2.26, 0.109, -0.402], [1.975, -1.102, 0.074], [-0.771, -1.284, 0.277], [0.016, -2.878, 0.278], [1.651, -2.052, 1.949], [0.445, -0.175, 3.046], [0.982, 2.024, 2.185], [2.581, 2.097, 0.29], [0.44, 0.486, -2.686], [-1.66, -0.728, -3.216], [-3.615, -0.53, -1.709], [-3.475, 0.902, 0.304], [-1.372, 2.117, 0.815], [2.847, 0.217, -1.306], [2.331, -1.984, -0.447]]}

## O=C(S)C(=O)CF

Bonds of each atom but hydrogen, with their lengths:
O1: C2 1.207
C2: O1 1.207, S3 1.753, C4 1.542
S3: C2 1.753, H8 1.342
C4: C2 1.542, O5 1.203, C6 1.510
O5: C4 1.203
C6: C4 1.510, F7 1.366, H9 1.091, H10 1.090
F7: C6 1.366

Angles: O1–C2–S3 124°, O1–C2–C4 119°, S3–C2–C4 116°, C2–C4–O5 123°, C2–C4–C6 113°, O5–C4–C6 124°, C4–C6–F7 110°

{"atoms": ["O", "C", "S", "C", "O", "C", "F", "H", "H", "H"],
 "positions": [[1.791, 0.755, -0.169], [1.199, -0.266, 0.085], [1.979, -1.784, 0.487], [-0.343, -0.272, 0.061], [-0.991, -1.259, 0.292], [-0.941, 1.071, -0.283], [-2.304, 0.986, -0.292], [0.812, -2.43, 0.635], [-0.582, 1.387, -1.264], [-0.62, 1.81, 0.451]]}